Computed geometry (isolated molecules, Å, at the energy minimum)

C#C[C@@H]1CC[C@@H](CCCc2ccc[nH]2)CC1, C15H21N

37
C#C[C@@H]1CC[C@@H](CCCc2ccc[nH]2)CC1
C 4.763 -1.390 -2.886
C 3.751 -1.553 -2.252
C 2.521 -1.713 -1.478
C 1.307 -1.187 -2.250
C 0.024 -1.357 -1.444
C 0.113 -0.680 -0.079
C -1.144 -0.887 0.762
C -2.441 -0.381 0.136
C -2.418 1.113 -0.208
C -2.049 1.976 0.950
C -0.972 2.807 1.153
C -1.084 3.357 2.461
C -2.225 2.842 3.021
N -2.801 2.007 2.097
C 1.338 -1.187 0.679
C 2.624 -1.013 -0.119
H 5.656 -1.260 -3.446
H 2.372 -2.784 -1.299
H 1.471 -0.128 -2.467
H 1.230 -1.700 -3.209
H -0.815 -0.957 -2.016
H -0.176 -2.425 -1.296
H 0.251 0.395 -0.241
H -1.247 -1.956 0.975
H -0.998 -0.388 1.724
H -3.261 -0.578 0.832
H -2.674 -0.947 -0.768
H -1.698 1.302 -1.005
H -3.396 1.402 -0.602
H -0.193 2.997 0.435
H -0.407 4.047 2.934
H -2.675 3.002 3.984
H -3.651 1.495 2.237
H 1.195 -2.249 0.909
H 1.417 -0.664 1.634
H 2.815 0.049 -0.291
H 3.478 -1.407 0.433

Rotational constants (GHz): 1.134, 0.233, 0.215

C#CON[C@H](O)CO[C@H](NC(C)=O)c1ncn[nH]1, C9H13N5O4

31
C#CON[C@H](O)CO[C@H](NC(C)=O)c1ncn[nH]1
C -5.308 0.850 2.810
C -4.306 0.188 2.819
O -3.256 -0.594 2.807
N -2.044 0.207 2.592
C -1.714 0.072 1.194
O -1.524 -1.279 0.796
C -0.422 0.836 0.963
O -0.041 0.755 -0.396
C 0.992 -0.172 -0.693
N 2.234 0.466 -0.993
C 3.036 0.919 0.006
C 4.336 1.543 -0.426
O 2.710 0.831 1.179
C 0.573 -0.952 -1.897
N 1.207 -1.024 -3.053
C 0.389 -1.830 -3.785
N -0.692 -2.249 -3.154
N -0.551 -1.674 -1.941
H -6.191 1.437 2.828
H -1.371 -0.323 3.140
H -2.530 0.517 0.622
H -2.303 -1.764 1.090
H 0.372 0.458 1.609
H -0.591 1.883 1.202
H 1.131 -0.830 0.167
H 2.520 0.490 -1.958
H 4.314 2.599 -0.162
H 4.520 1.445 -1.493
H 5.144 1.077 0.131
H 0.594 -2.112 -4.802
H -1.230 -1.769 -1.201

Rotational constants (GHz): 0.558, 0.239, 0.176

C=C[C@H]1CCC[C@](F)(C(C)C)C1, C11H19F

31
C=C[C@H]1CCC[C@](F)(C(C)C)C1
C 0.589 -0.836 3.718
C 1.254 -0.635 2.582
C 0.676 -0.002 1.355
C 1.429 1.283 0.997
C 0.937 1.894 -0.311
C 0.982 0.874 -1.445
C 0.181 -0.374 -1.107
F 0.433 -1.309 -2.130
C -1.339 -0.148 -1.080
C -1.852 0.415 -2.403
C -2.097 -1.427 -0.732
C 0.734 -0.980 0.175
H -0.449 -0.544 3.818
H 1.059 -1.297 4.574
H 2.295 -0.940 2.513
H -0.369 0.246 1.564
H 1.339 2.000 1.815
H 2.493 1.042 0.901
H -0.083 2.267 -0.183
H 1.551 2.757 -0.572
H 2.015 0.555 -1.604
H 0.635 1.306 -2.382
H -1.539 0.588 -0.298
H -1.580 -0.242 -3.229
H -2.938 0.492 -2.375
H -1.459 1.408 -2.612
H -3.170 -1.253 -0.813
H -1.831 -2.228 -1.421
H -1.895 -1.766 0.282
H 1.779 -1.240 -0.016
H 0.215 -1.906 0.416

Rotational constants (GHz): 1.351, 0.652, 0.556

C[C@H]1CC[C@H](C(C)(C)[C@@](Cl)(NN)NO)CCN1C#N, C12H24ClN5O

43
C[C@H]1CC[C@H](C(C)(C)[C@@](Cl)(NN)NO)CCN1C#N
C -1.191 3.690 -2.224
C -0.909 2.543 -1.269
C -0.646 1.244 -2.029
C -0.572 -0.042 -1.204
C 0.412 0.012 -0.027
C 0.961 -1.366 0.469
C 1.917 -1.115 1.645
C 1.832 -1.965 -0.648
C -0.181 -2.361 0.826
Cl 0.604 -3.834 1.799
N -1.260 -1.860 1.589
N -0.906 -1.510 2.923
N -0.724 -2.916 -0.379
O -1.778 -3.834 -0.077
C -0.173 0.909 1.079
C 0.267 2.364 0.968
N 0.225 2.901 -0.397
C 1.394 3.103 -1.002
N 2.408 3.302 -1.539
H -2.064 3.467 -2.835
H -0.341 3.846 -2.889
H -1.370 4.613 -1.675
H -1.759 2.420 -0.595
H -1.433 1.127 -2.778
H 0.289 1.379 -2.582
H -1.562 -0.291 -0.815
H -0.309 -0.845 -1.889
H 1.324 0.501 -0.394
H 1.398 -0.921 2.577
H 2.566 -1.975 1.794
H 2.544 -0.257 1.397
H 2.705 -1.327 -0.779
H 2.187 -2.957 -0.368
H 1.326 -2.025 -1.609
H -1.983 -2.569 1.572
H -1.672 -0.962 3.290
H -0.813 -2.356 3.479
H -0.007 -3.490 -0.803
H -2.491 -3.515 -0.636
H -1.261 0.846 1.046
H 0.111 0.564 2.070
H -0.362 2.990 1.605
H 1.294 2.474 1.313

Rotational constants (GHz): 0.664, 0.202, 0.194